## Acidities (calculated, gas phase, 298.15 K, from a machine-learned potential, ±2 kJ/mol)

### C#CCC(=O)CN[N+](=O)[O-]

ion formed	atom	deprotonation enthalpy (kJ/mol)
C#CCC(=O)C[N-][N+](=O)[O-]	N	1381
C#C[CH-]C(=O)CN[N+](=O)[O-]	C	1383
C#CCC(=O)[CH-]N[N+](=O)[O-]	C	1416
[C-]#CCC(=O)CN[N+](=O)[O-]	C	1518

### C#CCC(=O)COP(=O)(OC)OC

ion formed	atom	deprotonation enthalpy (kJ/mol)
C#C[CH-]C(=O)COP(=O)(OC)OC	C	1420
C#CCC(=O)[CH-]OP(=O)(OC)OC	C	1462
[C-]#CCC(=O)COP(=O)(OC)OC	C	1537

### C#CCC(=O)CO[N+](=O)[O-]

ion formed	atom	deprotonation enthalpy (kJ/mol)
C#C[CH-]C(=O)CO[N+](=O)[O-]	C	1408
[C-]#CCC(=O)CO[N+](=O)[O-]	C	1516

### C#CCCC(=O)CCN

ion formed	atom	deprotonation enthalpy (kJ/mol)
C#CCCC(=O)[CH-]CN	C	1496
C#CC[CH-]C(=O)CCN	C	1500
[C-]#CCCC(=O)CCN	C	1559
C#CCCC(=O)CC[NH-]	N	1608

### C#CCCC(=O)CCO

ion formed	atom	deprotonation enthalpy (kJ/mol)
C#CC[CH-]C(=O)CCO	C	1470
C#CCCC(=O)[CH-]CO	C	1478
C#CCCC(=O)CC[O-]	O	1523
[C-]#CCCC(=O)CCO	C	1531

### C#CCCC(=O)CCc1ccccc1

ion formed	atom	deprotonation enthalpy (kJ/mol)
C#CCCC(=O)[CH-]Cc1ccccc1	C	1489
C#CC[CH-]C(=O)CCc1ccccc1	C	1495
[C-]#CCCC(=O)CCc1ccccc1	C	1545